Calculated reaction enthalpies from bond strengths (isolated molecules, 298.15 K, bond dissociation enthalpies in kJ/mol, machine-learned potential, ±2 kJ/mol)

C=C(C)CC(=O)CC(O)OC + OO → COC(O)CC(=O)CO + C=C(C)O: ΔH -240.7 kJ/mol
  broken: C-C in C=C(C)CC(=O)CC(O)OC 385.4, O-O in OO 209.5
  formed: C-O in COC(O)CC(=O)CO 376.8, C-O in C=C(C)O 458.8